Vibrations, calculated (isolated molecules, harmonic)

C=CO[C@@H](/C=C/C=O)C(C)(C)C, C10H16O2

Frequencies (harmonic, cm-1): 49, 54, 78, 124, 140, 165, 171, 206, 236, 259, 266, 277, 296, 323, 345, 367, 392, 449, 509, 558, 606, 690, 715, 778, 836, 844, 918, 949, 957, 958, 966, 989, 1006, 1011, 1024, 1042, 1062, 1110, 1152, 1230, 1237, 1250, 1268, 1290, 1318, 1346, 1362, 1384, 1402, 1404, 1418, 1431, 1448, 1485, 1494, 1497, 1509, 1516, 1529, 1678, 1692, 1751, 2914, 2999, 3028, 3032, 3038, 3101, 3105, 3110, 3115, 3127, 3132, 3148, 3180, 3203, 3206, 3274
Zero-point energy: 631 kJ/mol
Entropy at 298.15 K (vibrations below 60 cm^-1 counted as 60): 485.7 J/(mol K)
Rotational constants (GHz): 1.146, 0.633, 0.478

C=CO[C@@H](/C=C/C=O)C(C)=O, C8H10O3

Frequencies (harmonic, cm-1): 28, 60, 85, 118, 149, 157, 162, 170, 216, 273, 316, 338, 450, 495, 534, 568, 623, 678, 711, 801, 847, 868, 934, 969, 987, 1006, 1021, 1028, 1051, 1112, 1150, 1237, 1244, 1262, 1276, 1311, 1358, 1364, 1398, 1417, 1447, 1467, 1476, 1680, 1691, 1752, 1781, 2929, 3036, 3055, 3128, 3160, 3173, 3182, 3202, 3214, 3276
Zero-point energy: 433 kJ/mol
Entropy at 298.15 K (vibrations below 60 cm^-1 counted as 60): 456.9 J/(mol K)
Rotational constants (GHz): 1.270, 0.740, 0.550

C=CO[C@@H](/C=C\C=O)C(C)=O, C8H10O3

Frequencies (harmonic, cm-1): 25, 70, 96, 110, 128, 134, 162, 184, 232, 281, 300, 380, 431, 523, 531, 594, 634, 715, 716, 738, 832, 861, 947, 991, 994, 1010, 1021, 1027, 1037, 1070, 1143, 1224, 1243, 1265, 1284, 1359, 1372, 1393, 1396, 1440, 1454, 1470, 1481, 1675, 1685, 1732, 1782, 3046, 3051, 3061, 3125, 3162, 3170, 3180, 3181, 3217, 3274
Zero-point energy: 434 kJ/mol
Entropy at 298.15 K (vibrations below 60 cm^-1 counted as 60): 454.4 J/(mol K)
Rotational constants (GHz): 1.608, 0.734, 0.610

C=CO[C@@H](/C=C\C=O)CC(=O)O, C8H10O4

Frequencies (harmonic, cm-1): 36, 58, 68, 72, 104, 149, 176, 187, 237, 254, 336, 385, 432, 458, 522, 528, 620, 650, 662, 711, 738, 813, 836, 874, 902, 954, 990, 996, 1009, 1024, 1053, 1068, 1133, 1162, 1231, 1235, 1255, 1295, 1336, 1350, 1363, 1419, 1430, 1443, 1450, 1453, 1659, 1679, 1744, 1827, 2957, 3075, 3082, 3131, 3163, 3180, 3186, 3210, 3274, 3770
Zero-point energy: 451 kJ/mol
Entropy at 298.15 K (vibrations below 60 cm^-1 counted as 60): 469.6 J/(mol K)
Rotational constants (GHz): 1.037, 0.762, 0.531

C=CO[C@@H](/C=C/C=O)Oc1ccccc1, C12H12O3

Frequencies (harmonic, cm-1): 30, 36, 46, 74, 80, 120, 144, 163, 185, 249, 273, 277, 341, 386, 419, 475, 511, 526, 594, 622, 669, 702, 703, 723, 767, 807, 839, 866, 886, 899, 911, 969, 981, 1000, 1006, 1014, 1019, 1028, 1049, 1085, 1104, 1130, 1150, 1171, 1188, 1198, 1246, 1267, 1316, 1325, 1341, 1360, 1394, 1400, 1418, 1438, 1493, 1533, 1640, 1652, 1698, 1700, 1755, 2929, 3053, 3162, 3173, 3187, 3194, 3195, 3205, 3213, 3214, 3224, 3277
Zero-point energy: 559 kJ/mol
Entropy at 298.15 K (vibrations below 60 cm^-1 counted as 60): 506.8 J/(mol K)
Rotational constants (GHz): 0.867, 0.334, 0.262

C=CO[C@@H](/C=C\C=O)Oc1ccccc1, C12H12O3

Frequencies (harmonic, cm-1): 17, 28, 45, 56, 84, 129, 136, 181, 194, 250, 275, 326, 371, 392, 419, 486, 494, 520, 612, 624, 658, 702, 704, 736, 757, 768, 840, 866, 867, 892, 912, 973, 982, 999, 1001, 1013, 1017, 1017, 1045, 1064, 1104, 1120, 1136, 1172, 1181, 1197, 1237, 1260, 1323, 1342, 1360, 1367, 1391, 1408, 1438, 1445, 1493, 1531, 1639, 1651, 1678, 1700, 1741, 3004, 3055, 3173, 3174, 3187, 3191, 3192, 3194, 3205, 3213, 3223, 3277
Zero-point energy: 559 kJ/mol
Entropy at 298.15 K (vibrations below 60 cm^-1 counted as 60): 504.5 J/(mol K)
Rotational constants (GHz): 0.661, 0.468, 0.300